**Reaction energies, computed (isolated molecules, 298.15 K, ±0.6 kcal/mol)**

reaction	type	ΔH (kcal/mol)
CSc1cccc(C(N)=O)n1 + O -> CSc1cccc(C(=O)O)n1 + N	hydrolysis of the C(=O)-N bond	3.5
CSc1cccc(C(N)=O)n1 + ClCl -> CSc1ccc(Cl)c(C(N)=O)n1 + Cl	chlorination of the aromatic ring	-22.4
CSc1cccc(C(N)=O)n1 + O[N+](=O)[O-] -> CSc1cc([N+](=O)[O-])cc(C(N)=O)n1 + O	nitration of the aromatic ring with nitric acid	-26.7
CSc1cccc(C(N)=O)n1 + OO -> CS(=O)c1cccc(C(N)=O)n1 + O	oxidation of the sulfur atom with hydrogen peroxide	-48.4
CSc1cccc(C(N)=O)n1 + ClCl -> NC(=O)c1cccc(SCCl)n1 + Cl	chlorination of a saturated carbon	-26.3
CSc1cccc(C(N)=O)n1 + C -> CSc1cccc(C)n1 + NC=O	exchange of groups with methane	10.3
CSc1cccc(C(N)=O)n1 + ClCl -> CSc1nc(C(N)=O)ccc1Cl + Cl	chlorination of the aromatic ring	-28.2
CSc1cccc(C(N)=O)n1 + O[N+](=O)[O-] -> CSc1ccc([N+](=O)[O-])c(C(N)=O)n1 + O	nitration of the aromatic ring with nitric acid	-19.9
COCC(=O)OC(C)C + C -> CC(C)OC=O + CCOC	exchange of groups with methane	6.0
COCC(=O)OC(C)C + ClCl -> CC(C)OC(=O)COCCl + Cl	chlorination of a saturated carbon	-30.6
COCC(=O)OC(C)C + ClCl -> COCC(=O)OC(C)(C)Cl + Cl	chlorination of a saturated carbon	-28.8
COCC(=O)OC(C)C + O -> CC(C)O + COCC(=O)O	hydrolysis of the C(=O)-O bond	4.7
COCC(=O)OC(C)C + C -> CC + CCOC(=O)COC	exchange of groups with methane	6.6
NC(N)C(=O)NCCl + O -> NC(N)C(=O)O + NCCl	hydrolysis of the C(=O)-N bond	4.5
NC(N)C(=O)NCCl + ClCl -> NC(N)C(=O)NC(Cl)Cl + Cl	chlorination of a saturated carbon	-24.6
NC(N)C(=O)NCCl + C -> CC(N)N + O=CNCCl	exchange of groups with methane	11.9
NC(N)C(=O)NCCl + O -> NC(N)C(=O)NCO + Cl	exchange of chlorine for hydroxyl	1.3
NC(N)C(=O)NCCl + ClCl -> NC(N)(Cl)C(=O)NCCl + Cl	chlorination of a saturated carbon	-32.8
NC(N)C(=O)NCCl + C -> CC(=O)NCCl + NCN	exchange of groups with methane	9.2